A relaxed molecule: computed positions (Å); atoms in the order of the SMILES, hydrogens last

**CC(=O)CCC(=O)O/N=C\OC(F)(F)F**

23
CC(=O)CCC(=O)O/N=C\OC(F)(F)F
C 2.576 3.432 -0.248
C 1.711 2.271 -0.652
O 0.544 2.404 -0.945
C 2.376 0.909 -0.672
C 1.358 -0.212 -0.716
C 0.561 -0.247 0.560
O 0.833 0.303 1.583
O -0.542 -1.043 0.368
N -1.293 -1.185 1.541
C -2.367 -1.811 1.300
O -2.715 -2.262 0.059
C -3.929 -2.869 -0.019
F -3.990 -3.945 0.762
F -4.114 -3.233 -1.267
F -4.911 -2.054 0.350
H 2.769 3.361 0.823
H 2.072 4.369 -0.462
H 3.540 3.393 -0.756
H 3.023 0.818 0.200
H 3.022 0.872 -1.552
H 1.844 -1.181 -0.830
H 0.671 -0.089 -1.550
H -3.042 -2.000 2.122